# Computed reaction enthalpies from bond strengths (gas phase, 298.15 K, bond dissociation enthalpies in kcal/mol, machine-learned potential, ±0.5 kcal/mol)

CN(C)c1cccnc1C#N + O -> CN(C)c1cccnc1O + C#N
Broken: C-C in CN(C)c1cccnc1C#N 123.1, O-H in O 118.6
Formed: C-O in CN(C)c1cccnc1O 109.2, C-H in C#N 126.3
ΔH = 241.7 - 235.5 = 6.2 kcal/mol